Proton affinities (calculated, isolated molecules, 298.15 K, from a machine-learned potential, ±0.02 eV)

**CC(=O)Oc1ccnc(N(C)C)n1**

ion formed	atom	proton affinity (eV)
CC(=O)Oc1cc[nH+]c(N(C)C)n1	N	9.923
CC(=O)Oc1ccnc(N(C)C)[nH+]1	N	9.904
CC(=O)Oc1ccnc([NH+](C)C)n1	N	9.536

**CC1CCCC(C)O1**

ion formed	atom	proton affinity (eV)
CC1CCCC(C)[OH+]1	O	8.845

**COP(=O)(O)OCc1ccc(Cl)cc1**

ion formed	atom	proton affinity (eV)
COP(O)(=[OH+])OCc1ccc(Cl)cc1	O	9.134
C[OH+]P(=O)(O)OCc1ccc(Cl)cc1	O	8.133
COP(=O)(O)[OH+]Cc1ccc(Cl)cc1	O	7.998
COP(=O)([OH2+])OCc1ccc(Cl)cc1	O	7.849

**CC(C)(F)CS(C)(=O)=O**

ion formed	atom	proton affinity (eV)
CC(C)(F)CS(C)(=O)=[OH+]	O	8.563

**C#CC1=CCCS1(=O)=O**

ion formed	atom	proton affinity (eV)
C#CC1=CCCS1(=O)=[OH+]	O	8.444

**CC1CN(CO)CCO1**

ion formed	atom	proton affinity (eV)
CC1C[NH+](CO)CCO1	N	9.712
CC1CN(CO)CC[OH+]1	O	8.702